Tautomeric equilibria (calculated, isolated molecules, 298.15 K, ±3 kJ/mol)

tautomer A,tautomer B,ΔH (A to B) (kJ/mol),ΔG (A to B) (kJ/mol),B at equilibrium (%)
CC(C)(C)OCC(=O)Nc1ncon1,CC(C)(C)OC=C(O)N=c1nco[nH]1,140.7,145.1,<1
CC(C)(C)OCC(=O)Nc1ncon1,CC(C)(C)OC=C(O)Nc1ncon1,75.1,74.2,<1
CC(C)(C)OCC(=O)Nc1ncon1,CC(C)(C)OCC(O)=Nc1ncon1,37.3,42.5,<1
CC(C)(C)OCC(=O)Nc1ncon1,CC(C)(C)OCC(=O)N=c1nco[nH]1,81.6,85.5,<1